Conformers, calculated (isolated molecules, atoms numbered as in the SMILES, hydrogens last, ±0.4 kJ/mol)

**C=CC/C(CO)=N\O**

conformer: shape, relative energy (kJ/mol)
- 1: C1-C2-C3-C4 -115°; C2-C3-C4-C5 95°; C3-C4-C5-O6 -177°; C4-C5-O6-H16 -1°; C4-N7-O8-H17 -178°; hydrogen bond O6-H···N7 2.05 Å, 0.0
- 2: C1-C2-C3-C4 9°; C2-C3-C4-C5 90°; C3-C4-C5-O6 -175°; C4-C5-O6-H16 -6°; C4-N7-O8-H17 -179°; hydrogen bond O6-H···N7 2.04 Å, 1.8
- 3: C1-C2-C3-C4 -114°; C2-C3-C4-C5 95°; C3-C4-C5-O6 63°; C4-C5-O6-H16 66°; C4-N7-O8-H17 -179°, 2.5
- 4: C1-C2-C3-C4 115°; C2-C3-C4-C5 90°; C3-C4-C5-O6 -176°; C4-C5-O6-H16 -5°; C4-N7-O8-H17 -180°; hydrogen bond O6-H···N7 2.04 Å, 4.0
- 5: C1-C2-C3-C4 120°; C2-C3-C4-C5 12°; C3-C4-C5-O6 66°; C4-C5-O6-H16 65°; C4-N7-O8-H17 179°, 5.8

**C=CC/C(CS(C)(=O)=O)=N/O**

- 1: C1-C2-C3-C4 -111°; C2-C3-C4-C5 64°; C3-C4-C5-S6 83°; C4-C5-S6-C7 65°; C4-N10-O11-H22 -176°, 0.0
- 2: C1-C2-C3-C4 17°; C2-C3-C4-C5 71°; C3-C4-C5-S6 84°; C4-C5-S6-C7 65°; C4-N10-O11-H22 -177°, 3.1
- 3: C1-C2-C3-C4 111°; C2-C3-C4-C5 63°; C3-C4-C5-S6 83°; C4-C5-S6-C7 65°; C4-N10-O11-H22 -175°, 6.1

**C=CC/C(CS)=N\O**

- 1: C1-C2-C3-C4 -115°; C2-C3-C4-C5 93°; C3-C4-C5-S6 70°; C4-C5-S6-H16 62°; C4-N7-O8-H17 -179°, 0.0
- 2: C1-C2-C3-C4 11°; C2-C3-C4-C5 87°; C3-C4-C5-S6 71°; C4-C5-S6-H16 63°; C4-N7-O8-H17 -179°, 1.9
- 3: C1-C2-C3-C4 114°; C2-C3-C4-C5 89°; C3-C4-C5-S6 70°; C4-C5-S6-H16 63°; C4-N7-O8-H17 -180°, 5.0
- 4: C1-C2-C3-C4 115°; C2-C3-C4-C5 -93°; C3-C4-C5-S6 -70°; C4-C5-S6-H16 83°; C4-N7-O8-H17 178°, 5.4
- 5: C1-C2-C3-C4 -116°; C2-C3-C4-C5 92°; C3-C4-C5-S6 72°; C4-C5-S6-H16 -149°; C4-N7-O8-H17 -178°, 7.1